**Reaction thermochemistry (calculated, gas phase, 298.15 K, from a machine-learned potential, ±4 kJ/mol)**

reaction	type	reaction enthalpy (kJ/mol)
CC(C)(C)c1cccc(C=CCCN)c1 + hydrogen chloride (Cl) ⇌ CC(C)(C)c1cccc(CC(Cl)CCN)c1	addition of hydrogen chloride to the C=C bond	-56
CC(C)(C)c1cccc(C=CCCN)c1 + methane (C) ⇌ C=Cc1cccc(C(C)(C)C)c1 + CCCN	exchange of groups with methane	25